Calculated torsional profiles (isolated molecules, the rest relaxed at each angle, atoms numbered as in the SMILES, hydrogens last, ±0.004 eV):

O=C(O)C=S

O1-C2-C4-S5 angle (degrees): energy (eV)
- 0: 0.026
- 30: 0.044
- 60: 0.086
- 90: 0.105
- 120: 0.062
- 150: 0.017
- 180: 0.000
- 210: 0.017
- 240: 0.062
- 270: 0.105
- 300: 0.086
- 330: 0.044

C=COCC#CC

C1-C2-O3-C4 angle (degrees): energy (eV)
- 0: 0.000
- 30: 0.068
- 60: 0.216
- 90: 0.211
- 120: 0.136
- 150: 0.079
- 180: 0.068
- 210: 0.079
- 240: 0.136
- 270: 0.211
- 300: 0.216
- 330: 0.068

CC(=O)OC1=CCCS1(=O)=O

C1-C2-O4-C5 angle (degrees): energy (eV)
- 0: 0.204
- 30: 0.230
- 60: 0.328
- 90: 0.373
- 120: 0.228
- 150: 0.065
- 180: 0.000
- 210: 0.065
- 240: 0.228
- 270: 0.373
- 300: 0.328
- 330: 0.230

CC(=O)OC#CCC=O

C6-C7-C8-O9 angle (degrees): energy (eV)
- 0: 0.034
- 30: 0.071
- 60: 0.113
- 90: 0.064
- 120: 0.012
- 150: 0.000
- 180: 0.011
- 210: 0.000
- 240: 0.012
- 270: 0.064
- 300: 0.113
- 330: 0.071

CS(=O)(=O)C1=NNCC1

C1-S2-C5-N6 angle (degrees): energy (eV)
- 0: 0.000
- 30: 0.028
- 60: 0.072
- 90: 0.093
- 120: 0.132
- 150: 0.207
- 180: 0.288
- 210: 0.207
- 240: 0.132
- 270: 0.093
- 300: 0.072
- 330: 0.028